Calculated conformers of CC(C)[C@H]1S[C@H]1CN (isolated molecules, atoms numbered as in the SMILES, hydrogens last, ±0.1 kcal/mol)

| conformer | shape | energy above the lowest (kcal/mol) |
| --- | --- | --- |
| 1 | C1-C2-C4-S5 -160°; S5-C6-C7-N8 -78°; C6-C7-N8-H20 -177° | 0.00 |
| 2 | C1-C2-C4-S5 -165°; S5-C6-C7-N8 165°; C6-C7-N8-H20 -177° | 0.79 |
| 3 | C1-C2-C4-S5 -173°; S5-C6-C7-N8 165°; C6-C7-N8-H20 -77° | 0.99 |
| 4 | C1-C2-C4-S5 75°; S5-C6-C7-N8 -80°; C6-C7-N8-H20 -66° | 2.10 |
| 5 | C1-C2-C4-S5 -167°; S5-C6-C7-N8 6°; C6-C7-N8-H20 -59° | 3.01 |